Geometry and vibrations (calculated, gas phase, Å, at the energy minimum):

**COC(=O)c1snnc1C#C/C=N\OCCO, C9H9N3O4S**

26
COC(=O)c1snnc1C#C/C=N\OCCO
C -2.98 -3.94 1.55
N -2.44 -1.28 0.69
H -3.81 -2.26 1.96
H 2.68 5.10 0.57
N 2.60 -0.78 -1.54
C -1.74 -0.20 0.65
H 3.60 5.69 -0.85
C -0.45 -0.08 0.06
C 1.92 0.29 -1.00
O -1.78 -2.34 0.12
H -2.08 -3.91 2.18
H -3.52 -3.32 -0.43
O 3.11 3.74 -0.93
C -2.62 -3.51 0.15
S 4.08 1.16 -1.88
H -2.01 -4.26 -0.34
C 2.78 5.07 -0.51
O -4.02 -3.18 2.13
N 3.74 -0.47 -2.03
C 2.62 1.48 -1.10
C 0.65 0.10 -0.42
H 1.84 5.38 -0.96
C 2.19 2.81 -0.63
H -2.20 0.67 1.09
O 1.16 3.03 -0.05
H -3.33 -4.97 1.52

Vibrational wavenumbers, cm⁻¹: 11, 23, 29, 40, 71, 83, 105, 113, 138, 144, 152, 196, 256, 277, 307, 316, 354, 381, 403, 410, 458, 505, 525, 541, 554, 580, 614, 700, 741, 783, 792, 828, 863, 868, 926, 951, 987, 1012, 1092, 1115, 1116, 1130, 1143, 1186, 1219, 1245, 1251, 1300, 1303, 1332, 1368, 1386, 1407, 1460, 1478, 1486, 1497, 1504, 1507, 1539, 1629, 1792, 2286, 3015, 3058, 3071, 3095, 3130, 3157, 3191, 3208, 3783
Zero-point energy: 115.1 kcal/mol
Entropy at 298.15 K (vibrations below 60 cm^-1 counted as 60): 569.3 J/(mol K)
Rotational constants (GHz): 0.877, 0.155, 0.133

**COC(=O)c1snnc1[C@](OCN)(C(C)=O)C1COC1, C11H15N3O5S**

35
COC(=O)c1snnc1[C@](OCN)(C(C)=O)C1COC1
C -0.50 0.00 -2.53
H -1.51 0.64 3.72
C 0.13 1.13 -1.81
H 2.00 -0.64 -0.76
H -1.23 -2.40 0.10
H 1.86 1.53 2.37
H 0.91 3.01 2.63
O -0.63 -1.11 -2.08
H 2.46 -2.63 1.32
C 1.65 -1.29 0.04
C -1.49 -0.68 -4.53
O 0.45 1.40 3.92
C -0.29 1.25 1.93
H -0.18 -0.49 3.30
C -1.37 -0.32 0.44
H -2.38 -1.04 -4.03
H -2.59 -1.91 1.11
O 1.03 -0.49 1.07
O -0.88 0.37 -3.76
C 0.89 1.92 2.65
H 3.43 -1.37 0.98
N 2.75 -2.00 0.59
N 1.31 3.17 -1.20
H -0.93 -1.96 1.78
H 0.93 -2.00 -0.37
H -0.79 -1.50 -4.66
H -1.09 1.95 1.69
H -1.74 -0.22 -5.48
C -1.54 -1.74 0.91
O -2.27 0.31 -0.05
C 0.36 1.28 -0.46
C -0.02 0.38 0.70
N 1.02 2.44 -0.17
S 0.76 2.48 -2.61
C -0.51 0.55 3.28

Vibrational wavenumbers, cm⁻¹: 19, 31, 51, 62, 76, 86, 94, 118, 119, 131, 133, 151, 162, 166, 181, 203, 226, 270, 289, 305, 328, 341, 350, 372, 391, 421, 464, 518, 550, 566, 593, 630, 658, 726, 767, 794, 800, 829, 853, 886, 899, 914, 943, 965, 982, 994, 1006, 1031, 1039, 1048, 1075, 1103, 1129, 1150, 1167, 1171, 1186, 1198, 1203, 1224, 1249, 1260, 1265, 1277, 1306, 1314, 1339, 1350, 1386, 1396, 1399, 1430, 1474, 1477, 1483, 1497, 1506, 1507, 1529, 1530, 1541, 1680, 1766, 1781, 3048, 3055, 3057, 3072, 3075, 3100, 3116, 3125, 3137, 3140, 3159, 3168, 3191, 3526, 3614
Zero-point energy: 169.3 kcal/mol
Entropy at 298.15 K (vibrations below 60 cm^-1 counted as 60): 627.6 J/(mol K)
Rotational constants (GHz): 0.458, 0.259, 0.224

**COC(=O)c1snnc1NCC1CC1, C8H11N3O2S**

25
COC(=O)c1snnc1NCC1CC1
C 0.40 1.52 1.97
H -1.79 -2.38 -0.19
O -0.81 1.40 2.04
C -1.25 -1.21 -1.90
H -0.24 2.92 4.10
H -0.79 -3.04 -3.06
N 1.81 -1.17 -0.13
O 1.09 2.51 2.56
N 2.98 -0.65 0.07
H -1.87 -1.86 -3.93
H 0.98 4.16 3.70
C 0.28 3.43 3.30
C 0.80 -0.49 0.51
N -0.47 -0.93 0.44
H -0.21 -0.02 -3.47
C -0.14 -0.92 -2.88
H -0.44 3.91 2.65
C -1.13 -2.02 -3.16
H -1.14 -0.31 0.86
C 1.25 0.61 1.23
C -0.92 -1.86 -0.59
H -0.13 -2.60 -0.73
H -2.05 -0.49 -1.86
H 0.86 -1.21 -2.59
S 2.94 0.69 1.05

Vibrational wavenumbers, cm⁻¹: 25, 51, 69, 80, 116, 120, 156, 180, 207, 233, 277, 310, 342, 355, 405, 462, 522, 544, 590, 652, 699, 718, 781, 786, 800, 814, 842, 851, 920, 956, 982, 1021, 1044, 1053, 1085, 1124, 1136, 1153, 1186, 1188, 1205, 1224, 1228, 1254, 1300, 1343, 1367, 1430, 1449, 1460, 1476, 1488, 1494, 1497, 1509, 1520, 1636, 1737, 3062, 3069, 3116, 3144, 3150, 3152, 3158, 3186, 3232, 3246, 3575
Zero-point energy: 122.3 kcal/mol
Entropy at 298.15 K (vibrations below 60 cm^-1 counted as 60): 495.2 J/(mol K)
Rotational constants (GHz): 1.032, 0.381, 0.305

**COC(=O)n1c(C(F)F)nc(SC)c1C#N, C8H7F2N3O2S**

23
COC(=O)n1c(C(F)F)nc(SC)c1C#N
C 0.35 -0.85 2.24
N 0.38 -0.25 -0.20
S -2.37 1.01 2.27
H 3.76 -2.55 0.96
N -1.44 1.02 -0.31
N 0.69 -1.35 3.22
H -0.03 -0.12 -3.03
C -0.15 -0.19 1.09
C 1.51 -0.97 -0.66
C -3.52 2.05 1.35
C -1.28 0.59 0.98
C -0.45 0.50 -0.99
H 4.06 -1.62 -0.53
C 3.34 -2.22 0.02
C -0.20 0.78 -2.45
H -4.26 2.37 2.08
H -3.01 2.92 0.94
F 0.89 1.58 -2.56
H 3.03 -3.07 -0.59
O 1.75 -1.13 -1.82
O 2.20 -1.43 0.37
F -1.26 1.44 -2.95
H -4.00 1.49 0.56

Vibrational wavenumbers, cm⁻¹: 34, 35, 46, 86, 91, 109, 120, 136, 141, 152, 168, 206, 222, 261, 300, 320, 356, 371, 397, 453, 482, 542, 568, 631, 686, 712, 732, 759, 783, 825, 899, 985, 992, 1004, 1068, 1110, 1170, 1189, 1192, 1228, 1254, 1328, 1365, 1369, 1388, 1403, 1466, 1469, 1483, 1486, 1500, 1507, 1533, 1573, 1828, 2275, 3067, 3077, 3153, 3165, 3168, 3174, 3200
Zero-point energy: 96.9 kcal/mol
Entropy at 298.15 K (vibrations below 60 cm^-1 counted as 60): 545.3 J/(mol K)
Rotational constants (GHz): 0.561, 0.424, 0.249

**COC(=O)n1c(F)nnc1C#Cn1cccc1, C10H7FN4O2**

24
COC(=O)n1c(F)nnc1C#Cn1cccc1
C 1.91 -2.32 0.97
C 0.37 -3.11 2.42
N 0.63 -2.13 1.48
C -1.82 0.78 0.40
C 0.67 3.02 -3.05
H 0.82 2.14 -3.66
C -0.39 1.83 -1.37
C 1.47 -3.91 2.50
H 3.42 -3.82 1.40
N -1.56 1.73 -0.59
H -0.58 -3.12 2.93
N -3.00 0.99 0.92
C -0.21 -1.14 1.12
O -0.48 2.85 -2.20
H 0.45 3.88 -3.66
H 2.29 -1.65 0.21
H 1.56 3.20 -2.44
C -0.94 -0.25 0.77
C 2.44 -3.41 1.58
N -3.56 2.10 0.29
H 1.57 -4.76 3.15
F -2.86 3.52 -1.36
C -2.70 2.50 -0.57
O 0.53 1.07 -1.26

Vibrational wavenumbers, cm⁻¹: 16, 30, 36, 47, 87, 124, 126, 150, 174, 185, 280, 281, 317, 350, 391, 397, 444, 498, 548, 601, 611, 649, 672, 697, 708, 709, 740, 779, 793, 840, 861, 879, 895, 968, 993, 1050, 1067, 1089, 1092, 1121, 1186, 1189, 1235, 1285, 1304, 1336, 1371, 1403, 1439, 1458, 1485, 1499, 1508, 1509, 1581, 1592, 1644, 1834, 2342, 3076, 3165, 3198, 3255, 3266, 3282, 3287
Zero-point energy: 104.4 kcal/mol
Entropy at 298.15 K (vibrations below 60 cm^-1 counted as 60): 522.1 J/(mol K)
Rotational constants (GHz): 0.959, 0.234, 0.188

**COC(=O)n1c(NO)cc(OC)c1NC1CCCCC1, C13H21N3O4**

41
COC(=O)n1c(NO)cc(OC)c1NC1CCCCC1
H -1.70 -0.14 -1.03
C -0.94 -2.87 -2.22
C 0.75 -1.03 -0.64
H -2.26 2.36 -1.04
C -3.65 0.72 0.73
H 1.65 -1.03 3.87
H -1.57 -3.25 -3.01
C -3.11 2.14 0.92
H 3.32 -0.73 3.33
C 2.50 -0.12 0.92
H -0.09 -1.17 1.18
H -1.53 3.41 0.17
C 2.72 -0.26 -1.52
H -2.92 -1.33 0.75
C -2.55 -0.32 0.92
H -2.20 -0.28 1.96
H -1.54 -2.58 -1.36
C 0.76 -1.26 -1.98
H -3.90 2.87 0.74
C -1.36 -0.05 0.00
H -4.05 0.63 -0.29
H 0.01 1.55 -0.47
H -0.24 -3.65 -1.90
N 1.99 -0.41 -0.33
H 4.26 1.59 -0.34
O 4.19 1.55 -1.30
H -2.80 2.26 1.96
C 1.98 -0.77 -2.54
O 3.44 0.61 1.14
N -0.35 -1.10 0.21
O -0.23 -1.76 -2.76
N 4.06 0.12 -1.49
H 2.27 -0.82 -3.57
O 1.82 -0.75 1.89
H -0.44 1.44 1.23
C -1.93 2.40 0.00
H 2.17 0.62 3.41
C -0.83 1.36 0.21
H 4.47 -0.04 -2.40
C 2.28 -0.45 3.22
H -4.47 0.53 1.41

Vibrational wavenumbers, cm⁻¹: 12, 30, 37, 53, 68, 74, 115, 122, 137, 159, 163, 182, 194, 227, 236, 240, 282, 299, 327, 338, 364, 384, 388, 425, 438, 457, 478, 499, 512, 549, 590, 621, 665, 691, 731, 767, 781, 794, 799, 817, 827, 843, 862, 905, 914, 935, 944, 985, 996, 1000, 1050, 1056, 1072, 1094, 1122, 1128, 1136, 1165, 1182, 1187, 1188, 1197, 1219, 1222, 1244, 1270, 1286, 1292, 1295, 1334, 1341, 1348, 1371, 1372, 1386, 1387, 1392, 1401, 1419, 1444, 1481, 1485, 1490, 1491, 1493, 1496, 1497, 1498, 1503, 1511, 1511, 1516, 1521, 1608, 1678, 1780, 2994, 2998, 3016, 3019, 3023, 3026, 3036, 3071, 3071, 3076, 3077, 3079, 3083, 3114, 3154, 3159, 3182, 3259, 3559, 3594, 3738
Zero-point energy: 218.4 kcal/mol
Entropy at 298.15 K (vibrations below 60 cm^-1 counted as 60): 611.6 J/(mol K)
Rotational constants (GHz): 0.428, 0.255, 0.209